# Conformers, computed (gas phase, atoms numbered as in the SMILES, hydrogens last, ±0.4 kJ/mol)

## OCO/N=C/c1ccnnc1O

conformer: shape, relative energy (kJ/mol)
- 1: H13-O1-C2-O3 -72°; O1-C2-O3-N4 73°; C2-O3-N4-C5 -175°; N4-C5-C6-C7 4°; N10-C11-O12-H19 0°, 0.00
- 2: H13-O1-C2-O3 -66°; O1-C2-O3-N4 -74°; C2-O3-N4-C5 173°; N4-C5-C6-C7 6°; N10-C11-O12-H19 0°, 2.57
- 3: H13-O1-C2-O3 -78°; O1-C2-O3-N4 74°; C2-O3-N4-C5 -171°; N4-C5-C6-C7 -179°; N10-C11-O12-H19 -179°; hydrogen bond O12-H···N4 1.83 Å, 3.66
- 4: H13-O1-C2-O3 68°; O1-C2-O3-N4 72°; C2-O3-N4-C5 -175°; N4-C5-C6-C7 178°; N10-C11-O12-H19 180°; hydrogen bond O12-H···N4 1.84 Å, 4.46

## OCO/N=C\c1ccnnc1O

- 1: H13-O1-C2-O3 71°; O1-C2-O3-N4 -72°; C2-O3-N4-C5 177°; N4-C5-C6-C7 -6°; N10-C11-O12-H19 0°, 0.00
- 2: H13-O1-C2-O3 -67°; O1-C2-O3-N4 -78°; C2-O3-N4-C5 172°; N4-C5-C6-C7 8°; N10-C11-O12-H19 0°, 6.78
- 3: H13-O1-C2-O3 -72°; O1-C2-O3-N4 168°; C2-O3-N4-C5 177°; N4-C5-C6-C7 -5°; N10-C11-O12-H19 0°, 11.78

## OCO/N=C\c1cnc(S)cn1

- 1: H13-O1-C2-O3 70°; O1-C2-O3-N4 -71°; C2-O3-N4-C5 178°; N4-C5-C6-C7 -2°; N8-C9-S10-H18 0°, 0.00
- 2: H13-O1-C2-O3 -66°; O1-C2-O3-N4 -76°; C2-O3-N4-C5 173°; N4-C5-C6-C7 5°; N8-C9-S10-H18 1°, 6.72
- 3: H13-O1-C2-O3 -70°; O1-C2-O3-N4 168°; C2-O3-N4-C5 177°; N4-C5-C6-C7 -3°; N8-C9-S10-H18 0°, 12.46

## OCO/N=C/c1ncns1

- 1: H11-O1-C2-O3 -72°; O1-C2-O3-N4 72°; C2-O3-N4-C5 -178°; N4-C5-C6-N7 179°, 0.00
- 2: H11-O1-C2-O3 67°; O1-C2-O3-N4 75°; C2-O3-N4-C5 -173°; N4-C5-C6-N7 178°, 3.44
- 3: H11-O1-C2-O3 -68°; O1-C2-O3-N4 175°; C2-O3-N4-C5 177°; N4-C5-C6-N7 180°, 11.92
- 4: H11-O1-C2-O3 71°; O1-C2-O3-N4 -69°; C2-O3-N4-C5 177°; N4-C5-C6-N7 3°, 13.22
- 5: H11-O1-C2-O3 -67°; O1-C2-O3-N4 -78°; C2-O3-N4-C5 172°; N4-C5-C6-N7 -3°, 20.02